Calculated conformers (isolated molecules, atoms numbered as in the SMILES, hydrogens last, from a machine-learned potential, ±0.4 kJ/mol):

CC(C)(C)CC(=O)NCS

conformer	shape	ΔE (kJ/mol)
1	C1-C2-C5-C6 64°; C2-C5-C6-O7 -78°; C5-C6-N8-C9 -171°; C6-N8-C9-S10 73°; N8-C9-S10-H25 -71°	0.0
2	C1-C2-C5-C6 -55°; C2-C5-C6-O7 -70°; C5-C6-N8-C9 175°; C6-N8-C9-S10 -76°; N8-C9-S10-H25 69°	2.1
3	C1-C2-C5-C6 -179°; C2-C5-C6-O7 -76°; C5-C6-N8-C9 174°; C6-N8-C9-S10 -75°; N8-C9-S10-H25 69°	2.4
4	C1-C2-C5-C6 -54°; C2-C5-C6-O7 -25°; C5-C6-N8-C9 170°; C6-N8-C9-S10 -73°; N8-C9-S10-H25 69°	4.5

CC(C)(C)CC(=O)NC[N+](=O)[O-]

conformer	shape	ΔE (kJ/mol)
1	C1-C2-C5-C6 173°; C2-C5-C6-O7 -90°; C5-C6-N8-C9 -173°; C6-N8-C9-N10 77°; N8-C9-N10-O11 -173°	0.0
2	C1-C2-C5-C6 -66°; C2-C5-C6-O7 -88°; C5-C6-N8-C9 -174°; C6-N8-C9-N10 79°; N8-C9-N10-O11 -174°	0.1
3	C1-C2-C5-C6 54°; C2-C5-C6-O7 69°; C5-C6-N8-C9 -172°; C6-N8-C9-N10 78°; N8-C9-N10-O11 -172°	3.1
4	C1-C2-C5-C6 -59°; C2-C5-C6-O7 -7°; C5-C6-N8-C9 167°; C6-N8-C9-N10 -76°; N8-C9-N10-O11 173°	4.1

CC(C)(C)CC(=O)NCc1ccc(N)cc1

conformer	shape	ΔE (kJ/mol)
1	C1-C2-C5-C6 63°; C2-C5-C6-O7 -80°; C5-C6-N8-C9 -166°; C6-N8-C9-C10 82°; N8-C9-C10-C11 -84°	0.0
2	C1-C2-C5-C6 -176°; C2-C5-C6-O7 -75°; C5-C6-N8-C9 178°; C6-N8-C9-C10 -101°; N8-C9-C10-C11 -118°	3.7
3	C1-C2-C5-C6 -171°; C2-C5-C6-O7 -69°; C5-C6-N8-C9 -176°; C6-N8-C9-C10 150°; N8-C9-C10-C11 -64°	4.0
4	C1-C2-C5-C6 66°; C2-C5-C6-O7 -71°; C5-C6-N8-C9 -177°; C6-N8-C9-C10 -153°; N8-C9-C10-C11 69°	4.8

CC(C)(C)CNC(=O)CC#N

conformer	shape	ΔE (kJ/mol)
1	C1-C2-C5-N6 -179°; C2-C5-N6-C7 -102°; C5-N6-C7-O8 -1°; N6-C7-C9-C10 -1°	0.0
2	C1-C2-C5-N6 180°; C2-C5-N6-C7 -103°; C5-N6-C7-O8 -2°; N6-C7-C9-C10 -6°	0.0

CC(C)(C)CNC(=O)CC1CC1

conformer	shape	ΔE (kJ/mol)
1	C1-C2-C5-N6 179°; C2-C5-N6-C7 -102°; C5-N6-C7-O8 -1°; N6-C7-C9-C10 -22°; C7-C9-C10-C11 85°	0.0
2	C1-C2-C5-N6 -61°; C2-C5-N6-C7 -103°; C5-N6-C7-O8 -2°; N6-C7-C9-C10 -26°; C7-C9-C10-C11 156°	0.1
3	C1-C2-C5-N6 -179°; C2-C5-N6-C7 -98°; C5-N6-C7-O8 -4°; N6-C7-C9-C10 -86°; C7-C9-C10-C11 -74°	4.1
4	C1-C2-C5-N6 -61°; C2-C5-N6-C7 -102°; C5-N6-C7-O8 0°; N6-C7-C9-C10 126°; C7-C9-C10-C11 -159°	4.4
5	C1-C2-C5-N6 -59°; C2-C5-N6-C7 -100°; C5-N6-C7-O8 4°; N6-C7-C9-C10 -98°; C7-C9-C10-C11 -32°	5.7

CC(C)(C)CNC(=O)CCO

conformer	shape	ΔE (kJ/mol)
1	C1-C2-C5-N6 62°; C2-C5-N6-C7 -101°; C5-N6-C7-O8 -3°; N6-C7-C9-C10 157°; C7-C9-C10-O11 65°; hydrogen bond O11-H···O8 2.01 Å	0.0
2	C1-C2-C5-N6 180°; C2-C5-N6-C7 -104°; C5-N6-C7-O8 2°; N6-C7-C9-C10 -167°; C7-C9-C10-O11 -64°; hydrogen bond O11-H···O8 2.04 Å	0.1
3	C1-C2-C5-N6 -61°; C2-C5-N6-C7 -103°; C5-N6-C7-O8 -2°; N6-C7-C9-C10 -51°; C7-C9-C10-O11 73°; hydrogen bond N6-H···O11 2.06 Å	7.4
4	C1-C2-C5-N6 180°; C2-C5-N6-C7 -103°; C5-N6-C7-O8 -3°; N6-C7-C9-C10 -41°; C7-C9-C10-O11 69°; hydrogen bond N6-H···O11 2.03 Å	8.2
5	C1-C2-C5-N6 -58°; C2-C5-N6-C7 -108°; C5-N6-C7-O8 178°; N6-C7-C9-C10 176°; C7-C9-C10-O11 62°; hydrogen bond O11-H···O8 2.06 Å	9.5